## Conformers of Clc1ccc(CSCC2CC2)cc1, computed (gas phase, atoms numbered as in the SMILES, hydrogens last, from a machine-learned potential, ±0.1 kcal/mol)

| conformer | shape | energy above the lowest (kcal/mol) |
| --- | --- | --- |
| 1 | C4-C5-C6-S7 42°; C5-C6-S7-C8 61°; C6-S7-C8-C9 69°; S7-C8-C9-C10 -164° | 0.00 |
| 2 | C4-C5-C6-S7 114°; C5-C6-S7-C8 -58°; C6-S7-C8-C9 -66°; S7-C8-C9-C10 -79° | 0.45 |
| 3 | C4-C5-C6-S7 111°; C5-C6-S7-C8 -62°; C6-S7-C8-C9 -177°; S7-C8-C9-C10 -81° | 0.60 |
| 4 | C4-C5-C6-S7 114°; C5-C6-S7-C8 -59°; C6-S7-C8-C9 178°; S7-C8-C9-C10 -150° | 0.61 |
| 5 | C4-C5-C6-S7 113°; C5-C6-S7-C8 -61°; C6-S7-C8-C9 175°; S7-C8-C9-C10 82° | 0.80 |